Electron affinities of radicals (calculated, isolated molecules, 298.15 K, machine-learned potential, ±2 kJ/mol)

| radical | anion | electron affinity (kJ/mol) |
| --- | --- | --- |
| CN(C)C1=C[N]C(c2ccccc2)=N1 | CN(C)c1c[n-]c(-c2ccccc2)n1 | 199.2 |
| [CH2]C(=O)Oc1ccc2nc(O)[nH]c2c1 | [CH2-]C(=O)Oc1ccc2nc(O)[nH]c2c1 | 211.6 |
| CC(=O)Oc1ccc2nc([O])[nH]c2c1 | CC(=O)Oc1ccc2nc([O-])[nH]c2c1 | 275.7 |
| CC(=O)Oc1ccc2c(c1)[N]C(O)=N2 | CC(=O)Oc1ccc2nc(O)[n-]c2c1 | 309.7 |
| O=C([N]C12CCCC1COCS2)n1ccc(F)c1 | O=C([N-]C12CCCC1COCS2)n1ccc(F)c1 | 344.1 |
| CC(C)(C)c1ncccc1C([O])=O | CC(C)(C)c1ncccc1C(=O)[O-] | 371.4 |
| O=C([N]C1CCc2cscc2C1)NC1(F)CNSC1 | O=C([N-]C1CCc2cscc2C1)NC1(F)CNSC1 | 312.7 |
| O=C([N]C1(F)CNSC1)NC1CCc2cscc2C1 | O=C([N-]C1(F)CNSC1)NC1CCc2cscc2C1 | 317.6 |
| O=C(NC1CCc2cscc2C1)NC1(F)C[N]SC1 | O=C(NC1CCc2cscc2C1)NC1(F)C[N-]SC1 | 125.0 |
| [CH2]C(=O)NC1CCC(=O)C(CO)C1 | [CH2-]C(=O)NC1CCC(=O)C(CO)C1 | 201.0 |
| CC(=O)[N]C1CCC(=O)C(CO)C1 | CC(=O)[N-]C1CCC(=O)C(CO)C1 | 315.1 |
| CC(=O)NC1C[CH]C(=O)C(CO)C1 | CC(=O)NC1C[CH-]C(=O)C(CO)C1 | 225.5 |
| CC(=O)NC1CCC(=O)[C](CO)C1 | CC(=O)NC1CCC(=O)[C-](CO)C1 | 229.9 |
| CC(=O)NC1CCC(=O)C(C[O])C1 | CC(=O)NC1CCC(=O)C(C[O-])C1 | 223.0 |